Calculated proton affinities (gas phase, 298.15 K, ±0.02 eV):

C#CCC(Cl)Cc1ccc(C#N)cc1

| ion formed | atom | proton affinity (eV) |
| --- | --- | --- |
| C#CCC(Cl)Cc1ccc(C#[NH+])cc1 | N | 8.543 |

CCNS(=O)(=O)CN

| ion formed | atom | proton affinity (eV) |
| --- | --- | --- |
| CCNS(=O)(=O)C[NH3+] | N | 9.079 |
| CCNS(=O)(=[OH+])CN | O | 8.615 |